## Enthalpies of homolysis, calculated (gas phase, 298.15 K, ±1.8 kJ/mol)

### C#CC=NO

{"bond": "C-H", "radicals_formed": "[C]#CC=NO + [H]", "enthalpy_of_homolysis_kj_per_mol": 558.9}
{"bond": "C-C", "radicals_formed": "[C]#C + [CH]=NO", "enthalpy_of_homolysis_kj_per_mol": 545.8}
{"bond": "C-H", "radicals_formed": "C#C[C]=NO + [H]", "enthalpy_of_homolysis_kj_per_mol": 421.4}
{"bond": "O-H", "radicals_formed": "C#CC=N[O] + [H]", "enthalpy_of_homolysis_kj_per_mol": 351.7}
{"bond": "N-O", "radicals_formed": "C#CC=[N] + [OH]", "enthalpy_of_homolysis_kj_per_mol": 269.0}

### C#CCC=NO

{"bond": "C-H", "radicals_formed": "[C]#CCC=NO + [H]", "enthalpy_of_homolysis_kj_per_mol": 559.1}
{"bond": "C-C", "radicals_formed": "[C]#C + [CH2]C=NO", "enthalpy_of_homolysis_kj_per_mol": 458.7}
{"bond": "C-H", "radicals_formed": "C#CC[C]=NO + [H]", "enthalpy_of_homolysis_kj_per_mol": 445.4}
{"bond": "C-C", "radicals_formed": "C#C[CH2] + [CH]=NO", "enthalpy_of_homolysis_kj_per_mol": 355.9}
{"bond": "O-H", "radicals_formed": "C#CCC=N[O] + [H]", "enthalpy_of_homolysis_kj_per_mol": 355.2}
{"bond": "C-H", "radicals_formed": "C#C[CH]C=NO + [H]", "enthalpy_of_homolysis_kj_per_mol": 333.6}
{"bond": "N-O", "radicals_formed": "C#CCC=[N] + [OH]", "enthalpy_of_homolysis_kj_per_mol": 261.7}

### C=C(C)C=NO

{"bond": "C-H", "radicals_formed": "[CH]=C(C)C=NO + [H]", "enthalpy_of_homolysis_kj_per_mol": 472.1}
{"bond": "C-C", "radicals_formed": "C=[C]C + [CH]=NO", "enthalpy_of_homolysis_kj_per_mol": 457.6}
{"bond": "C-H", "radicals_formed": "C=C(C)[C]=NO + [H]", "enthalpy_of_homolysis_kj_per_mol": 437.4}
{"bond": "C-C", "radicals_formed": "C=[C]C=NO + [CH3]", "enthalpy_of_homolysis_kj_per_mol": 396.0}
{"bond": "C-H", "radicals_formed": "[CH2]C(=C)C=NO + [H]", "enthalpy_of_homolysis_kj_per_mol": 380.0}
{"bond": "O-H", "radicals_formed": "C=C(C)C=N[O] + [H]", "enthalpy_of_homolysis_kj_per_mol": 353.2}
{"bond": "N-O", "radicals_formed": "C=C(C)C=[N] + [OH]", "enthalpy_of_homolysis_kj_per_mol": 263.4}

### C=NO

{"bond": "C-H", "radicals_formed": "[CH]=NO + [H]", "enthalpy_of_homolysis_kj_per_mol": 440.4}
{"bond": "O-H", "radicals_formed": "C=N[O] + [H]", "enthalpy_of_homolysis_kj_per_mol": 350.8}
{"bond": "N-O", "radicals_formed": "C=[N] + [OH]", "enthalpy_of_homolysis_kj_per_mol": 256.0}

### CC(=O)C=NO

{"bond": "C-H", "radicals_formed": "CC(=O)[C]=NO + [H]", "enthalpy_of_homolysis_kj_per_mol": 444.7}
{"bond": "C-H", "radicals_formed": "[CH2]C(=O)C=NO + [H]", "enthalpy_of_homolysis_kj_per_mol": 402.4}
{"bond": "C-C", "radicals_formed": "C[C]=O + [CH]=NO", "enthalpy_of_homolysis_kj_per_mol": 376.9}
{"bond": "C-C", "radicals_formed": "[CH3] + O=[C]C=NO", "enthalpy_of_homolysis_kj_per_mol": 367.3}
{"bond": "O-H", "radicals_formed": "CC(=O)C=N[O] + [H]", "enthalpy_of_homolysis_kj_per_mol": 348.4}
{"bond": "N-O", "radicals_formed": "CC(=O)C=[N] + [OH]", "enthalpy_of_homolysis_kj_per_mol": 262.3}

### CC(=O)CC=NO

{"bond": "C-H", "radicals_formed": "CC(=O)C[C]=NO + [H]", "enthalpy_of_homolysis_kj_per_mol": 441.4}
{"bond": "C-H", "radicals_formed": "[CH2]C(=O)CC=NO + [H]", "enthalpy_of_homolysis_kj_per_mol": 403.4}
{"bond": "C-C", "radicals_formed": "[CH2]C(C)=O + [CH]=NO", "enthalpy_of_homolysis_kj_per_mol": 382.1}
{"bond": "C-C", "radicals_formed": "[CH3] + O=[C]CC=NO", "enthalpy_of_homolysis_kj_per_mol": 358.3}
{"bond": "O-H", "radicals_formed": "CC(=O)CC=N[O] + [H]", "enthalpy_of_homolysis_kj_per_mol": 354.4}
{"bond": "C-H", "radicals_formed": "CC(=O)[CH]C=NO + [H]", "enthalpy_of_homolysis_kj_per_mol": 348.9}
{"bond": "C-C", "radicals_formed": "C[C]=O + [CH2]C=NO", "enthalpy_of_homolysis_kj_per_mol": 288.8}
{"bond": "N-O", "radicals_formed": "CC(=O)CC=[N] + [OH]", "enthalpy_of_homolysis_kj_per_mol": 262.0}

### CC(C)(C)C=NO

{"bond": "C-H", "radicals_formed": "CC(C)(C)[C]=NO + [H]", "enthalpy_of_homolysis_kj_per_mol": 434.9}
{"bond": "C-H", "radicals_formed": "[CH2]C(C)(C)C=NO + [H]", "enthalpy_of_homolysis_kj_per_mol": 428.8}
{"bond": "C-C", "radicals_formed": "C[C](C)C + [CH]=NO", "enthalpy_of_homolysis_kj_per_mol": 394.0}
{"bond": "O-H", "radicals_formed": "CC(C)(C)C=N[O] + [H]", "enthalpy_of_homolysis_kj_per_mol": 351.6}
{"bond": "C-C", "radicals_formed": "[CH3] + C[C](C)C=NO", "enthalpy_of_homolysis_kj_per_mol": 302.7}
{"bond": "N-O", "radicals_formed": "CC(C)(C)C=[N] + [OH]", "enthalpy_of_homolysis_kj_per_mol": 255.0}

### CC=NO

{"bond": "C-H", "radicals_formed": "C[C]=NO + [H]", "enthalpy_of_homolysis_kj_per_mol": 435.7}
{"bond": "C-C", "radicals_formed": "[CH3] + [CH]=NO", "enthalpy_of_homolysis_kj_per_mol": 409.8}
{"bond": "C-H", "radicals_formed": "[CH2]C=NO + [H]", "enthalpy_of_homolysis_kj_per_mol": 367.5}
{"bond": "O-H", "radicals_formed": "CC=N[O] + [H]", "enthalpy_of_homolysis_kj_per_mol": 353.8}
{"bond": "N-O", "radicals_formed": "CC=[N] + [OH]", "enthalpy_of_homolysis_kj_per_mol": 258.1}